**Computed geometry of O=C(/C=C\c1ccncc1)CC(F)F, C10H9F2NO (gas phase, Å, at the energy minimum)**

Rotational constants (GHz): 0.972, 0.503, 0.386

23
O=C(/C=C\c1ccncc1)CC(F)F
C 0.77 1.79 -0.47
C -0.13 -0.62 -3.20
C 0.78 -1.83 -1.50
H 1.05 2.66 -1.06
C 0.59 0.55 -1.23
C 0.99 -0.69 -0.73
H -0.88 -0.91 3.53
F -0.20 -1.98 1.99
F -2.33 -1.64 2.36
C -1.10 -1.07 2.48
H -1.87 0.83 1.95
H 1.46 -0.78 0.24
H 1.07 -2.80 -1.12
H -0.27 1.51 -2.96
H -1.20 -0.07 0.60
C -1.05 0.18 1.64
C 0.04 0.57 -2.51
N 0.23 -1.81 -2.72
C 0.23 0.96 1.87
O 0.84 0.87 2.91
C 0.64 1.97 0.85
H -0.56 -0.62 -4.19
H 0.91 2.93 1.28